# Conformers of C#C[C@H]1[C@H]([N+](=O)[O-])CS[C@@]2(Br)NC[C@H](C)[C@]12C (computed, isolated molecules, atoms numbered as in the SMILES, hydrogens last, machine-learned potential, ±0.1 kcal/mol)

| conformer | shape | energy above the lowest (kcal/mol) |
| --- | --- | --- |
| 1 | C3-C4-N5-O6 -49°; C2 on C3 equatorial; N5 on C4 equatorial; Br11 on C10 axial; N12 on C10 equatorial; C14 on C16 equatorial; C17 on C16 axial | 0.00 |
| 2 | C3-C4-N5-O6 132°; C2 on C3 equatorial; N5 on C4 equatorial; Br11 on C10 axial; N12 on C10 equatorial; C14 on C16 equatorial; C17 on C16 axial | 6.37 |